Conformers, computed (gas phase, atoms numbered as in the SMILES, hydrogens last, ±0.4 kJ/mol)

CC(C)(C)COC(=O)[C@H](N)c1ccccc1:

| conformer | shape | energy above the lowest (kJ/mol) |
| --- | --- | --- |
| 1 | C1-C2-C5-O6 60°; C2-C5-O6-C7 104°; C5-O6-C7-O8 6°; O6-C7-C9-N10 -156°; C7-C9-N10-H29 -155° | 0.00 |
| 2 | C1-C2-C5-O6 -60°; C2-C5-O6-C7 171°; C5-O6-C7-O8 5°; O6-C7-C9-N10 -157°; C7-C9-N10-H29 -153° | 2.85 |
| 3 | C1-C2-C5-O6 -180°; C2-C5-O6-C7 166°; C5-O6-C7-O8 5°; O6-C7-C9-N10 -158°; C7-C9-N10-H29 -34° | 2.87 |
| 4 | C1-C2-C5-O6 180°; C2-C5-O6-C7 163°; C5-O6-C7-O8 5°; O6-C7-C9-N10 169°; C7-C9-N10-H29 35° | 3.51 |
| 5 | C1-C2-C5-O6 179°; C2-C5-O6-C7 171°; C5-O6-C7-O8 2°; O6-C7-C9-N10 168°; C7-C9-N10-H29 35° | 3.54 |

COCCO/C=C/OC(F)(F)F:

| conformer | shape | energy above the lowest (kJ/mol) |
| --- | --- | --- |
| 1 | C1-O2-C3-C4 -173°; O2-C3-C4-O5 71°; C3-C4-O5-C6 -78°; C4-O5-C6-C7 165°; C6-C7-O8-C9 115° | 0.00 |
| 2 | C1-O2-C3-C4 -87°; O2-C3-C4-O5 74°; C3-C4-O5-C6 -179°; C4-O5-C6-C7 -2°; C6-C7-O8-C9 -120° | 0.31 |
| 3 | C1-O2-C3-C4 -176°; O2-C3-C4-O5 77°; C3-C4-O5-C6 -92°; C4-O5-C6-C7 10°; C6-C7-O8-C9 -124° | 0.84 |
| 4 | C1-O2-C3-C4 180°; O2-C3-C4-O5 -179°; C3-C4-O5-C6 -180°; C4-O5-C6-C7 0°; C6-C7-O8-C9 179° | 0.88 |
| 5 | C1-O2-C3-C4 177°; O2-C3-C4-O5 -74°; C3-C4-O5-C6 179°; C4-O5-C6-C7 0°; C6-C7-O8-C9 179° | 1.25 |

COCCO/C=C\OC(F)(F)F:

| conformer | shape | energy above the lowest (kJ/mol) |
| --- | --- | --- |
| 1 | C1-O2-C3-C4 176°; O2-C3-C4-O5 -73°; C3-C4-O5-C6 82°; C4-O5-C6-C7 -177°; C6-C7-O8-C9 -154° | 0.00 |
| 2 | C1-O2-C3-C4 179°; O2-C3-C4-O5 -179°; C3-C4-O5-C6 -176°; C4-O5-C6-C7 -169°; C6-C7-O8-C9 163° | 4.59 |
| 3 | C1-O2-C3-C4 178°; O2-C3-C4-O5 180°; C3-C4-O5-C6 -80°; C4-O5-C6-C7 158°; C6-C7-O8-C9 179° | 5.23 |
| 4 | C1-O2-C3-C4 174°; O2-C3-C4-O5 -74°; C3-C4-O5-C6 167°; C4-O5-C6-C7 163°; C6-C7-O8-C9 172° | 5.24 |
| 5 | C1-O2-C3-C4 175°; O2-C3-C4-O5 -72°; C3-C4-O5-C6 -77°; C4-O5-C6-C7 -1°; C6-C7-O8-C9 -130° | 5.68 |

CC(=O)c1ccc2c(c1)CC[C@H](Br)C[C@H](O)C2:

| conformer | shape | energy above the lowest (kJ/mol) |
| --- | --- | --- |
| 1 | C1-C2-C4-C5 -1°; C14-C15-O16-H32 -61° | 0.00 |
| 2 | C1-C2-C4-C5 177°; C14-C15-O16-H32 -61° | 0.82 |
| 3 | C1-C2-C4-C5 -1°; C14-C15-O16-H32 48° | 1.37 |
| 4 | C1-C2-C4-C5 -177°; C14-C15-O16-H32 49° | 2.82 |